**Calculated conformers (isolated molecules, atoms numbered as in the SMILES, hydrogens last, machine-learned potential, ±0.4 kJ/mol)**

**S=C(Cc1cccs1)OCc1ccc(Cl)cc1**

conformer: shape, ΔE (kJ/mol)
1: S1-C2-C3-C4 107°; C2-C3-C4-C5 -69°; S1-C2-O9-C10 -11°; C2-O9-C10-C11 -74°; O9-C10-C11-C12 -41°, 0.00
2: S1-C2-C3-C4 104°; C2-C3-C4-C5 -93°; S1-C2-O9-C10 -4°; C2-O9-C10-C11 -175°; O9-C10-C11-C12 53°, 3.83
3: S1-C2-C3-C4 116°; C2-C3-C4-C5 108°; S1-C2-O9-C10 -6°; C2-O9-C10-C11 -169°; O9-C10-C11-C12 46°, 4.49
4: S1-C2-C3-C4 -114°; C2-C3-C4-C5 77°; S1-C2-O9-C10 5°; C2-O9-C10-C11 168°; O9-C10-C11-C12 -43°, 4.69
5: S1-C2-C3-C4 -116°; C2-C3-C4-C5 -92°; S1-C2-O9-C10 5°; C2-O9-C10-C11 169°; O9-C10-C11-C12 -56°, 4.75

**CC(=O)Nc1ccc2nc(O)[nH]c2c1**

1: C1-C2-N4-C5 -180°; C2-N4-C5-C6 179°; N9-C10-O11-H21 0°, 0.00
2: C1-C2-N4-C5 -178°; C2-N4-C5-C6 -2°; N9-C10-O11-H21 0°, 8.86
3: C1-C2-N4-C5 -1°; C2-N4-C5-C6 60°; N9-C10-O11-H21 -1°, 12.96
4: C1-C2-N4-C5 1°; C2-N4-C5-C6 179°; N9-C10-O11-H21 0°, 20.85
5: C1-C2-N4-C5 -175°; C2-N4-C5-C6 175°; N9-C10-O11-H21 -179°, 27.59

**C#C/C=N/C(=O)CCC#N**

1: C3-N4-C5-O6 44°; N4-C5-C7-C8 179°; C5-C7-C8-C9 -180°, 0.00
2: C3-N4-C5-O6 -47°; N4-C5-C7-C8 -167°; C5-C7-C8-C9 70°, 0.64
3: C3-N4-C5-O6 -53°; N4-C5-C7-C8 -40°; C5-C7-C8-C9 -57°, 2.67
4: C3-N4-C5-O6 43°; N4-C5-C7-C8 -70°; C5-C7-C8-C9 179°, 6.21

**C#C/C=N\C(=O)CCC#N**

1: C3-N4-C5-O6 92°; N4-C5-C7-C8 166°; C5-C7-C8-C9 -73°, 0.00
2: C3-N4-C5-O6 -88°; N4-C5-C7-C8 174°; C5-C7-C8-C9 178°, 2.41
3: C3-N4-C5-O6 -87°; N4-C5-C7-C8 174°; C5-C7-C8-C9 179°, 2.43
4: C3-N4-C5-O6 -85°; N4-C5-C7-C8 168°; C5-C7-C8-C9 -72°, 7.33

**NC(=O)C/C=N\CC(=O)O**

1: H11-N1-C2-O3 178°; N1-C2-C4-C5 68°; C2-C4-C5-N6 -131°; C5-N6-C7-C8 83°; N6-C7-C8-O9 -30°; hydrogen bond N1-H···O9 2.01 Å, 0.00
2: H11-N1-C2-O3 -179°; N1-C2-C4-C5 154°; C2-C4-C5-N6 -172°; C5-N6-C7-C8 -176°; N6-C7-C8-O9 179°; hydrogen bond O10-H···N6 1.92 Å, 7.38

**O=[N+]([O-])C/C=C/c1cccc(F)c1**

1: O1-N2-C4-C5 -57°; N2-C4-C5-C6 -118°; C5-C6-C7-C8 -176°, 0.00
2: O1-N2-C4-C5 63°; N2-C4-C5-C6 119°; C5-C6-C7-C8 -167°, 0.17
3: O1-N2-C4-C5 -121°; N2-C4-C5-C6 118°; C5-C6-C7-C8 12°, 0.40
4: O1-N2-C4-C5 -89°; N2-C4-C5-C6 0°; C5-C6-C7-C8 -170°, 5.07